Conformers, computed (gas phase, atoms numbered as in the SMILES, hydrogens last, ±0.4 kJ/mol)

**CC(=O)OCN(C=O)CBr**

conformer: shape | ΔE (kJ/mol)
1: C1-C2-O4-C5 172°; C2-O4-C5-N6 -75°; O4-C5-N6-C7 105°; C5-N6-C7-O8 -175°; C5-N6-C9-Br10 86° | 0.0
2: C1-C2-O4-C5 -176°; C2-O4-C5-N6 93°; O4-C5-N6-C7 96°; C5-N6-C7-O8 5°; C5-N6-C9-Br10 90° | 2.4
3: C1-C2-O4-C5 -179°; C2-O4-C5-N6 -179°; O4-C5-N6-C7 109°; C5-N6-C7-O8 177°; C5-N6-C9-Br10 -76° | 5.5
4: C1-C2-O4-C5 179°; C2-O4-C5-N6 179°; O4-C5-N6-C7 108°; C5-N6-C7-O8 -3°; C5-N6-C9-Br10 -77° | 8.5
5: C1-C2-O4-C5 178°; C2-O4-C5-N6 -170°; O4-C5-N6-C7 -84°; C5-N6-C7-O8 173°; C5-N6-C9-Br10 -79° | 9.9

**CSC[C@@]12CC[C@@H](Cl)[C@@H]1[C@@H](C)S[C@@H](S/C(=N\O)NC(C)=O)[C@@H]2N**

1: C1-S2-C3-C4 -85°; S2-C3-C4-C5 67°; S12-C13-S14-C15 -165°; C13-S14-C15-N16 54°; C15-N16-O17-H40 175° | 0.0
2: C1-S2-C3-C4 169°; S2-C3-C4-C5 59°; S12-C13-S14-C15 -160°; C13-S14-C15-N16 68°; C15-N16-O17-H40 11° | 4.6
3: C1-S2-C3-C4 -95°; S2-C3-C4-C5 -175°; S12-C13-S14-C15 -143°; C13-S14-C15-N16 73°; C15-N16-O17-H40 9° | 4.7
4: C1-S2-C3-C4 -168°; S2-C3-C4-C5 -54°; S12-C13-S14-C15 -163°; C13-S14-C15-N16 -166°; C15-N16-O17-H40 -177° | 11.0
5: C1-S2-C3-C4 113°; S2-C3-C4-C5 43°; S12-C13-S14-C15 -142°; C13-S14-C15-N16 -129°; C15-N16-O17-H40 -179° | 14.4

**CSC[C@@]12CC[C@@H](Cl)[C@@H]1[C@H](C)S[C@H](S/C(=N/O)NC(C)=O)[C@H]2N**

1: C1-S2-C3-C4 179°; S2-C3-C4-C5 64°; S12-C13-S14-C15 68°; C13-S14-C15-N16 5°; C15-N16-O17-H40 176° | 0.0
2: C1-S2-C3-C4 -178°; S2-C3-C4-C5 -55°; S12-C13-S14-C15 -175°; C13-S14-C15-N16 109°; C15-N16-O17-H40 -176° | 9.0
3: C1-S2-C3-C4 -175°; S2-C3-C4-C5 -52°; S12-C13-S14-C15 168°; C13-S14-C15-N16 126°; C15-N16-O17-H40 41°; hydrogen bond O17-H···O21 1.69 Å | 20.1
4: C1-S2-C3-C4 91°; S2-C3-C4-C5 57°; S12-C13-S14-C15 -75°; C13-S14-C15-N16 92°; C15-N16-O17-H40 -179° | 27.1

**CSC[C@@]12CC[C@H](Cl)[C@@H]1[C@@H](C)S[C@@H](S/C(=N/O)NC(C)=O)[C@@H]2N**

1: C1-S2-C3-C4 99°; S2-C3-C4-C5 -170°; S12-C13-S14-C15 -138°; C13-S14-C15-N16 -5°; C15-N16-O17-H40 -176°; C3 on C4 equatorial; C5 on C4 axial; C7 on C9 equatorial; C11 on C10 equatorial; S14 on C13 equatorial; N23 on C22 equatorial | 0.0
2: C1-S2-C3-C4 166°; S2-C3-C4-C5 63°; S12-C13-S14-C15 -86°; C13-S14-C15-N16 126°; C15-N16-O17-H40 178° | 1.2
3: C1-S2-C3-C4 174°; S2-C3-C4-C5 176°; S12-C13-S14-C15 -136°; C13-S14-C15-N16 -7°; C15-N16-O17-H40 -177°; hydrogen bond N23-H···N16 2.11 Å | 8.8
4: C1-S2-C3-C4 87°; S2-C3-C4-C5 -58°; S12-C13-S14-C15 -160°; C13-S14-C15-N16 -111°; C15-N16-O17-H40 180° | 11.1
5: C1-S2-C3-C4 87°; S2-C3-C4-C5 -60°; S12-C13-S14-C15 -83°; C13-S14-C15-N16 -119°; C15-N16-O17-H40 -42°; hydrogen bond O17-H···O21 1.69 Å | 17.9

**CSc1cc(C#CCCO)ccc1O**

1: C1-S2-C3-C4 92°; C7-C8-C9-O10 59°; C8-C9-O10-H23 -56°; C12-C13-O14-H26 175° | 0.0
2: C1-S2-C3-C4 92°; C7-C8-C9-O10 -60°; C8-C9-O10-H23 56°; C12-C13-O14-H26 175° | 0.0
3: C1-S2-C3-C4 91°; C7-C8-C9-O10 -180°; C8-C9-O10-H23 -180°; C12-C13-O14-H26 175° | 5.3
4: C1-S2-C3-C4 92°; C7-C8-C9-O10 -178°; C8-C9-O10-H23 -70°; C12-C13-O14-H26 175° | 6.2
5: C1-S2-C3-C4 92°; C7-C8-C9-O10 67°; C8-C9-O10-H23 -174°; C12-C13-O14-H26 175° | 9.2

**O=C(O)C/C=C/C(=O)CC(=O)O**

1: O1-C2-O3-H13 0°; O1-C2-C4-C5 9°; C2-C4-C5-C6 132°; C5-C6-C7-O8 179°; C6-C7-C9-C10 -176°; hydrogen bond O12-H···O8 1.71 Å | 0.0
2: O1-C2-O3-H13 0°; O1-C2-C4-C5 0°; C2-C4-C5-C6 119°; C5-C6-C7-O8 -176°; C6-C7-C9-C10 58° | 3.2